Conformers, computed (gas phase, atoms numbered as in the SMILES, hydrogens last, ±0.4 kJ/mol)

**CO[C@H](N)c1ccc(F)c([C@@H](C)[C@@H](C)Cl)n1**

| conformer | shape | relative energy (kJ/mol) |
| --- | --- | --- |
| 1 | C1-O2-C3-N4 -67°; O2-C3-N4-H21 172°; O2-C3-C5-C6 3°; C8-C10-C11-C12 110°; C10-C11-C13-C14 58° | 0.0 |
| 2 | C1-O2-C3-N4 65°; O2-C3-N4-H21 44°; O2-C3-C5-C6 -80°; C8-C10-C11-C12 110°; C10-C11-C13-C14 57° | 1.3 |
| 3 | C1-O2-C3-N4 -168°; O2-C3-N4-H21 56°; O2-C3-C5-C6 40°; C8-C10-C11-C12 107°; C10-C11-C13-C14 57° | 1.4 |
| 4 | C1-O2-C3-N4 -67°; O2-C3-N4-H21 -70°; O2-C3-C5-C6 1°; C8-C10-C11-C12 -65°; C10-C11-C13-C14 51° | 4.8 |
| 5 | C1-O2-C3-N4 54°; O2-C3-N4-H21 -151°; O2-C3-C5-C6 -32°; C8-C10-C11-C12 -63°; C10-C11-C13-C14 52°; hydrogen bond N4-H···N16 2.15 Å | 7.3 |

**CO[C@H](N)c1cncnc1**

| conformer | shape | relative energy (kJ/mol) |
| --- | --- | --- |
| 1 | C1-O2-C3-N4 -162°; O2-C3-N4-H15 -65°; O2-C3-C5-C6 23° | 0.0 |
| 2 | C1-O2-C3-N4 -66°; O2-C3-N4-H15 162°; O2-C3-C5-C6 32° | 6.7 |
| 3 | C1-O2-C3-N4 65°; O2-C3-N4-H15 63°; O2-C3-C5-C6 -83° | 9.3 |
| 4 | C1-O2-C3-N4 -170°; O2-C3-N4-H15 63°; O2-C3-C5-C6 -121° | 9.4 |
| 5 | C1-O2-C3-N4 -167°; O2-C3-N4-H15 180°; O2-C3-C5-C6 -138° | 16.4 |

**CO[C@H](N)c1snc([N+](=O)[O-])c1Cl**

| conformer | shape | relative energy (kJ/mol) |
| --- | --- | --- |
| 1 | C1-O2-C3-N4 -67°; O2-C3-N4-H18 -74°; O2-C3-C5-S6 7°; N7-C8-N9-O10 -34° | 0.0 |
| 2 | C1-O2-C3-N4 -67°; O2-C3-N4-H18 -74°; O2-C3-C5-S6 10°; N7-C8-N9-O10 -143° | 0.1 |
| 3 | C1-O2-C3-N4 -161°; O2-C3-N4-H18 60°; O2-C3-C5-S6 28°; N7-C8-N9-O10 -140° | 2.3 |
| 4 | C1-O2-C3-N4 65°; O2-C3-N4-H18 63°; O2-C3-C5-S6 143°; N7-C8-N9-O10 132° | 6.9 |
| 5 | C1-O2-C3-N4 -171°; O2-C3-N4-H18 58°; O2-C3-C5-S6 -120°; N7-C8-N9-O10 -136° | 9.1 |

**CO[C@H](N)n1nnc(C(=O)OC(C)=O)n1**

| conformer | shape | relative energy (kJ/mol) |
| --- | --- | --- |
| 1 | C1-O2-C3-N4 -176°; O2-C3-N4-H20 -58°; O2-C3-N5-N6 -108°; N7-C8-C9-O10 -161°; C8-C9-O11-C12 56° | 0.0 |
| 2 | C1-O2-C3-N4 -178°; O2-C3-N4-H20 -54°; O2-C3-N5-N6 -112°; N7-C8-C9-O10 -16°; C8-C9-O11-C12 -60° | 3.7 |
| 3 | C1-O2-C3-N4 -174°; O2-C3-N4-H20 -59°; O2-C3-N5-N6 -106°; N7-C8-C9-O10 -179°; C8-C9-O11-C12 -153° | 6.1 |
| 4 | C1-O2-C3-N4 -174°; O2-C3-N4-H20 -58°; O2-C3-N5-N6 -106°; N7-C8-C9-O10 13°; C8-C9-O11-C12 63° | 6.1 |
| 5 | C1-O2-C3-N4 -173°; O2-C3-N4-H20 -57°; O2-C3-N5-N6 -104°; N7-C8-C9-O10 -2°; C8-C9-O11-C12 169° | 7.9 |

**CO[C@H](N)n1nnc(OCc2cnon2)n1**

| conformer | shape | relative energy (kJ/mol) |
| --- | --- | --- |
| 1 | C1-O2-C3-N4 -175°; O2-C3-N4-H21 61°; O2-C3-N5-N6 -110°; N7-C8-O9-C10 175°; C8-O9-C10-C11 -75° | 0.0 |
| 2 | C1-O2-C3-N4 -177°; O2-C3-N4-H21 180°; O2-C3-N5-N6 -111°; N7-C8-O9-C10 2°; C8-O9-C10-C11 79° | 1.2 |
| 3 | C1-O2-C3-N4 -174°; O2-C3-N4-H21 -59°; O2-C3-N5-N6 -106°; N7-C8-O9-C10 -178°; C8-O9-C10-C11 180° | 3.2 |
| 4 | C1-O2-C3-N4 -174°; O2-C3-N4-H21 -60°; O2-C3-N5-N6 -106°; N7-C8-O9-C10 9°; C8-O9-C10-C11 73° | 3.3 |
| 5 | C1-O2-C3-N4 -174°; O2-C3-N4-H21 57°; O2-C3-N5-N6 72°; N7-C8-O9-C10 1°; C8-O9-C10-C11 177° | 5.9 |